# Bond strengths (calculated, isolated molecules, 298.15 K, ±0.6 kcal/mol)

## CC(=O)Oc1cnc(OC(C)=O)cn1

| bond | radicals formed | bond dissociation enthalpy (kcal/mol) |
| --- | --- | --- |
| C-C | methyl radical, [CH3] + CC(=O)Oc1cnc(O[C]=O)cn1 | 93.6 |
| C-O | acetyl radical, C[C]=O + CC(=O)Oc1cnc([O])cn1 | 78.1 |
| C-O | CC([O])=O + CC(=O)Oc1cn[c]cn1 | 98.4 |
| C-H | [CH2]C(=O)Oc1cnc(OC(C)=O)cn1 + hydrogen atom, [H] | 98.8 |
| C-H | CC(=O)Oc1[c]nc(OC(C)=O)cn1 + hydrogen atom, [H] | 109.0 |

## C=CC(Cl)OCC=Cc1ccc(F)cc1

| bond | radicals formed | bond dissociation enthalpy (kcal/mol) |
| --- | --- | --- |
| C-C | vinyl radical, [CH]=C + Fc1ccc(C=CCO[CH]Cl)cc1 | 98.7 |
| C-Cl | C=C[CH]OCC=Cc1ccc(F)cc1 + chlorine atom, [Cl] | 71.1 |
| C-O | C=C[CH]Cl + [O]CC=Cc1ccc(F)cc1 | 74.6 |
| C-O | C=CC([O])Cl + [CH2]C=Cc1ccc(F)cc1 | 69.3 |
| C-C | [CH2]OC(Cl)C=C + [CH]=Cc1ccc(F)cc1 | 100.2 |
| C-C | [CH]=CCOC(Cl)C=C + Fc1cc[c]cc1 | 118.3 |
| C-F | C=CC(Cl)OCC=Cc1cc[c]cc1 + fluorine atom, [F] | 126.6 |
| C-H | [CH]=CC(Cl)OCC=Cc1ccc(F)cc1 + hydrogen atom, [H] | 111.8 |
| C-H | C=[C]C(Cl)OCC=Cc1ccc(F)cc1 + hydrogen atom, [H] | 110.0 |
| C-H | C=C[C](Cl)OCC=Cc1ccc(F)cc1 + hydrogen atom, [H] | 84.6 |
| C-H | C=CC(Cl)O[CH]C=Cc1ccc(F)cc1 + hydrogen atom, [H] | 79.1 |
| C-H | C=CC(Cl)OC[C]=Cc1ccc(F)cc1 + hydrogen atom, [H] | 109.5 |
| C-H | C=CC(Cl)OCC=[C]c1ccc(F)cc1 + hydrogen atom, [H] | 105.8 |
| C-H | C=CC(Cl)OCC=Cc1[c]cc(F)cc1 + hydrogen atom, [H] | 112.6 |
| C-H | C=CC(Cl)OCC=Cc1c[c]c(F)cc1 + hydrogen atom, [H] | 115.3 |

## S=C=NCCc1ccccc1

| bond | radicals formed | bond dissociation enthalpy (kcal/mol) |
| --- | --- | --- |
| C-N | [N]=C=S + [CH2]Cc1ccccc1 | 75.7 |
| C-C | [CH2]N=C=S + benzyl radical, [CH2]c1ccccc1 | 69.7 |
| C-C | [CH2]CN=C=S + phenyl radical, [c]1ccccc1 | 104.8 |
| C-H | S=C=N[CH]Cc1ccccc1 + hydrogen atom, [H] | 89.9 |
| C-H | S=C=NC[CH]c1ccccc1 + hydrogen atom, [H] | 89.9 |
| C-H | S=C=NCCc1[c]cccc1 + hydrogen atom, [H] | 112.3 |
| C-H | S=C=NCCc1c[c]ccc1 + hydrogen atom, [H] | 112.7 |
| C-H | S=C=NCCc1cc[c]cc1 + hydrogen atom, [H] | 113.0 |

## O=C1C=CC=CC1[N+](=O)[O-]

| bond | radicals formed | bond dissociation enthalpy (kcal/mol) |
| --- | --- | --- |
| C-H | O=C1[C]=CC=CC1[N+](=O)[O-] + hydrogen atom, [H] | 114.8 |
| C-H | O=C1C=[C]C=CC1[N+](=O)[O-] + hydrogen atom, [H] | 111.1 |
| C-H | O=C1C=C[C]=CC1[N+](=O)[O-] + hydrogen atom, [H] | 112.7 |
| C-H | O=C1C=CC=[C]C1[N+](=O)[O-] + hydrogen atom, [H] | 112.0 |
| C-H | O=C1C=CC=C[C]1[N+](=O)[O-] + hydrogen atom, [H] | 70.4 |
| C-N | O=C1[CH]C=CC=C1 + O=[N+][O-] | 23.7 |

## N=C(CC(=O)O)OC[SiH3]

| bond | radicals formed | bond dissociation enthalpy (kcal/mol) |
| --- | --- | --- |
| C-C | N=[C]OC[SiH3] + [CH2]C(=O)O | 89.6 |
| C-C | [CH2]C(=N)OC[SiH3] + O=[C]O | 85.6 |
| C-O | N=C(C[C]=O)OC[SiH3] + hydroxyl radical, [OH] | 110.0 |
| C-O | N=[C]CC(=O)O + [O]C[SiH3] | 91.8 |
| C-O | N=C([O])CC(=O)O + [CH2][SiH3] | 74.3 |
| C-Si | [CH2]OC(=N)CC(=O)O + [SiH3] | 81.4 |
| N-H | [N]=C(CC(=O)O)OC[SiH3] + hydrogen atom, [H] | 100.0 |
| C-H | N=C([CH]C(=O)O)OC[SiH3] + hydrogen atom, [H] | 90.7 |
| O-H | N=C(CC([O])=O)OC[SiH3] + hydrogen atom, [H] | 111.5 |
| C-H | N=C(CC(=O)O)O[CH][SiH3] + hydrogen atom, [H] | 93.1 |
| Si-H | N=C(CC(=O)O)OC[SiH2] + hydrogen atom, [H] | 92.9 |

## COP(=O)(OC)OC=CCN(C)C

| bond | radicals formed | bond dissociation enthalpy (kcal/mol) |
| --- | --- | --- |
| C-O | methyl radical, [CH3] + COP([O])(=O)OC=CCN(C)C | 72.4 |
| O-P | methoxy radical, C[O] + CO[P](=O)OC=CCN(C)C | 113.5 |
| O-P | CO[P](=O)OC + CN(C)CC=C[O] | 87.5 |
| C-O | COP([O])(=O)OC + [CH]=CCN(C)C | 104.1 |
| C-C | [CH]=COP(=O)(OC)OC + [CH2]N(C)C | 96.2 |
| C-N | [CH2]C=COP(=O)(OC)OC + C[N]C | 64.6 |
| C-N | C[N]CC=COP(=O)(OC)OC + methyl radical, [CH3] | 79.3 |
| C-H | [CH2]OP(=O)(OC)OC=CCN(C)C + hydrogen atom, [H] | 100.0 |
| C-H | COP(=O)(OC)O[C]=CCN(C)C + hydrogen atom, [H] | 111.9 |
| C-H | COP(=O)(OC)OC=[C]CN(C)C + hydrogen atom, [H] | 112.4 |
| C-H | COP(=O)(OC)OC=C[CH]N(C)C + hydrogen atom, [H] | 82.7 |
| C-H | [CH2]N(C)CC=COP(=O)(OC)OC + hydrogen atom, [H] | 92.9 |

## O=C(C=CCBr)Cc1ccccc1

| bond | radicals formed | bond dissociation enthalpy (kcal/mol) |
| --- | --- | --- |
| C-C | O=[C]Cc1ccccc1 + [CH]=CCBr | 97.0 |
| C-C | [CH]=CC(=O)Cc1ccccc1 + [CH2]Br | 101.0 |
| C-Br | [CH2]C=CC(=O)Cc1ccccc1 + bromine atom, [Br] | 52.6 |
| C-C | O=[C]C=CCBr + benzyl radical, [CH2]c1ccccc1 | 71.8 |
| C-C | [CH2]C(=O)C=CCBr + phenyl radical, [c]1ccccc1 | 96.7 |
| C-H | O=C([C]=CCBr)Cc1ccccc1 + hydrogen atom, [H] | 108.0 |
| C-H | O=C(C=[C]CBr)Cc1ccccc1 + hydrogen atom, [H] | 108.6 |
| C-H | O=C(C=C[CH]Br)Cc1ccccc1 + hydrogen atom, [H] | 82.2 |
| C-H | O=C([CH]c1ccccc1)C=CCBr + hydrogen atom, [H] | 84.3 |
| C-H | O=C(C=CCBr)Cc1[c]cccc1 + hydrogen atom, [H] | 112.5 |
| C-H | O=C(C=CCBr)Cc1c[c]ccc1 + hydrogen atom, [H] | 112.7 |
| C-H | O=C(C=CCBr)Cc1cc[c]cc1 + hydrogen atom, [H] | 113.0 |

## CN(CC(C)(C)C)C(=O)CC(F)(F)F

| bond | radicals formed | bond dissociation enthalpy (kcal/mol) |
| --- | --- | --- |
| C-N | methyl radical, [CH3] + CC(C)(C)C[N]C(=O)CC(F)(F)F | 88.1 |
| C-N | C[N]C(=O)CC(F)(F)F + [CH2]C(C)(C)C | 90.3 |
| C-C | [CH2]N(C)C(=O)CC(F)(F)F + tert-butyl radical, C[C](C)C | 79.9 |
| C-C | C[C](C)CN(C)C(=O)CC(F)(F)F + methyl radical, [CH3] | 86.6 |
| C-N | C[N]CC(C)(C)C + O=[C]CC(F)(F)F | 90.4 |
| C-C | CN([C]=O)CC(C)(C)C + [CH2]C(F)(F)F | 85.1 |
| C-C | [CH2]C(=O)N(C)CC(C)(C)C + F[C](F)F | 94.6 |
| C-F | CN(CC(C)(C)C)C(=O)C[C](F)F + fluorine atom, [F] | 126.9 |
| C-H | [CH2]N(CC(C)(C)C)C(=O)CC(F)(F)F + hydrogen atom, [H] | 92.5 |
| C-H | CN([CH]C(C)(C)C)C(=O)CC(F)(F)F + hydrogen atom, [H] | 99.1 |
| C-H | [CH2]C(C)(C)CN(C)C(=O)CC(F)(F)F + hydrogen atom, [H] | 101.9 |
| C-H | CN(CC(C)(C)C)C(=O)[CH]C(F)(F)F + hydrogen atom, [H] | 100.4 |